Geometry and vibrations, calculated (isolated molecules, Å, at the energy minimum):

CO[C@]12CCCC[C@H](CN)[C@H]1C2, C10H19NO

Harmonic vibrations (cm^-1): 77, 86, 118, 136, 161, 180, 216, 258, 280, 300, 305, 349, 362, 413, 440, 446, 476, 520, 619, 715, 782, 821, 852, 866, 888, 906, 920, 928, 971, 983, 1010, 1037, 1048, 1054, 1083, 1095, 1117, 1121, 1128, 1141, 1166, 1184, 1212, 1223, 1235, 1264, 1272, 1305, 1309, 1317, 1354, 1385, 1387, 1391, 1396, 1400, 1405, 1438, 1473, 1484, 1486, 1492, 1496, 1499, 1507, 1510, 1518, 1667, 2995, 3008, 3011, 3011, 3028, 3030, 3039, 3054, 3063, 3070, 3076, 3078, 3082, 3129, 3136, 3140, 3224, 3496, 3578
Zero-point energy: 743 kJ/mol
Entropy at 298.15 K (vibrations below 60 cm^-1 counted as 60): 453.6 J/(mol K)
Rotational constants (GHz): 1.255, 0.744, 0.527

31
CO[C@]12CCCC[C@H](CN)[C@H]1C2
C -2.7267 0.8173 -2.1008
O -1.5923 1.1757 -1.3373
C -0.9384 0.0728 -0.7660
C -1.6410 -0.5291 0.4247
C -1.5473 0.3693 1.6583
C -0.2320 0.2338 2.4234
C 1.0369 0.6356 1.6728
C 1.3581 -0.2255 0.4472
C 2.8529 -0.1568 0.1227
N 3.3100 -0.9639 -1.0024
C 0.5429 0.2149 -0.7453
C -0.1128 -0.7662 -1.7003
H -2.4665 0.0848 -2.8693
H -3.0861 1.7259 -2.5747
H -3.5243 0.4049 -1.4790
H -1.2120 -1.5093 0.6443
H -2.6859 -0.7076 0.1645
H -2.3632 0.1257 2.3418
H -1.6963 1.4069 1.3496
H -0.2982 0.8358 3.3321
H -0.1257 -0.8055 2.7518
H 0.9656 1.6821 1.3602
H 1.8751 0.5779 2.3731
H 1.1188 -1.2700 0.6818
H 3.1181 0.8844 -0.0798
H 3.4224 -0.4563 1.0041
H 3.1220 -1.9420 -0.8217
H 2.7828 -0.7258 -1.8328
H 0.8893 1.1332 -1.2078
H -0.0138 -1.8222 -1.4878
H -0.1324 -0.5007 -2.7473

CO[C@]12CCCC[C@H](CN)[C@@H]1C2, C10H19NO

Harmonic vibrations (cm^-1): 83, 105, 123, 146, 170, 195, 228, 265, 280, 289, 309, 341, 378, 398, 462, 468, 516, 544, 644, 720, 735, 781, 832, 871, 884, 905, 915, 935, 965, 989, 995, 1016, 1047, 1063, 1083, 1086, 1103, 1113, 1138, 1140, 1187, 1190, 1221, 1225, 1236, 1258, 1274, 1297, 1318, 1345, 1364, 1370, 1375, 1382, 1389, 1397, 1408, 1442, 1475, 1482, 1491, 1494, 1495, 1505, 1507, 1509, 1518, 1667, 2994, 3007, 3019, 3029, 3032, 3038, 3046, 3064, 3067, 3073, 3083, 3087, 3111, 3127, 3137, 3142, 3220, 3494, 3575
Zero-point energy: 744 kJ/mol
Entropy at 298.15 K (vibrations below 60 cm^-1 counted as 60): 446.6 J/(mol K)
Rotational constants (GHz): 1.223, 0.852, 0.658

31
CO[C@]12CCCC[C@H](CN)[C@@H]1C2
C -0.9743 -2.6565 0.3421
O -0.3417 -1.4570 -0.0564
C -0.9156 -0.3258 0.5561
C -2.1692 0.1377 -0.1298
C -1.7823 0.4772 -1.5808
C -0.5533 1.3898 -1.7916
C 0.8429 0.8054 -1.4732
C 1.2970 0.9030 0.0014
C 2.4187 -0.0806 0.3239
N 3.0491 0.0998 1.6296
C 0.0456 0.7755 0.8404
C -0.4183 -0.1250 1.9668
H -0.4411 -3.4704 -0.1414
H -2.0216 -2.6829 0.0313
H -0.9266 -2.7851 1.4266
H -2.5514 1.0213 0.3843
H -2.9665 -0.6092 -0.1242
H -2.6397 0.9447 -2.0692
H -1.5951 -0.4588 -2.1109
H -0.6934 2.3361 -1.2604
H -0.5553 1.6478 -2.8527
H 0.8500 -0.2455 -1.7681
H 1.5819 1.3141 -2.0966
H 1.6998 1.9082 0.1710
H 3.1960 0.0104 -0.4378
H 2.0348 -1.0975 0.2625
H 2.3404 0.0910 2.3524
H 3.4839 1.0126 1.6781
H -0.4813 1.7203 0.8897
H -1.0421 0.3214 2.7280
H 0.2286 -0.9220 2.3088

CO[C@]12CCCC[C@@H](CN)[C@H]1C2, C10H19NO

Harmonic vibrations (cm^-1): 57, 94, 108, 151, 166, 209, 212, 238, 256, 278, 327, 345, 379, 411, 425, 491, 508, 548, 583, 689, 772, 828, 840, 856, 872, 908, 923, 950, 963, 983, 1011, 1033, 1053, 1064, 1083, 1100, 1111, 1126, 1136, 1165, 1183, 1194, 1198, 1221, 1237, 1261, 1280, 1306, 1323, 1333, 1348, 1369, 1390, 1399, 1400, 1408, 1424, 1427, 1472, 1485, 1494, 1497, 1503, 1506, 1513, 1516, 1520, 1658, 2969, 2987, 3004, 3010, 3014, 3023, 3028, 3060, 3062, 3065, 3067, 3072, 3092, 3130, 3135, 3156, 3248, 3505, 3592
Zero-point energy: 744 kJ/mol
Entropy at 298.15 K (vibrations below 60 cm^-1 counted as 60): 454.3 J/(mol K)
Rotational constants (GHz): 1.280, 0.684, 0.530

31
CO[C@]12CCCC[C@@H](CN)[C@H]1C2
C 0.7859 2.1652 -2.4681
O 1.4439 0.9302 -2.2784
C 0.7686 0.0728 -1.3881
C -0.5043 -0.4925 -1.9740
C -1.1454 -1.6783 -1.2631
C -1.7699 -1.3692 0.0929
C -0.7906 -1.0788 1.2244
C -0.0765 0.2677 1.1577
C 0.6019 0.5639 2.4986
N -0.3816 0.6911 3.5725
C 0.9543 0.4229 0.0594
C 1.7130 -0.7370 -0.5630
H -0.1468 2.0506 -3.0246
H 0.5682 2.6463 -1.5100
H 1.4603 2.7964 -3.0402
H -0.2592 -0.7846 -2.9981
H -1.2486 0.3066 -2.0465
H -1.9287 -2.0598 -1.9211
H -0.4199 -2.4891 -1.1584
H -2.3837 -2.2232 0.3865
H -2.4555 -0.5220 -0.0144
H -1.3317 -1.0950 2.1702
H -0.0463 -1.8792 1.2833
H -0.8422 1.0419 1.0077
H 1.2299 1.4550 2.3866
H 1.2677 -0.2662 2.7445
H -0.8959 1.5562 3.4701
H 0.0779 0.7326 4.4715
H 1.5675 1.3098 0.1784
H 1.4236 -1.7410 -0.2946
H 2.7639 -0.5931 -0.7617

CO[C@]12CCCC[C@H](Oc3ncsn3)[C@H]1CCCO2, C13H20N2O3S

Harmonic vibrations (cm^-1): 33, 45, 60, 91, 114, 131, 152, 185, 201, 219, 230, 253, 267, 302, 317, 351, 364, 392, 402, 408, 471, 498, 504, 535, 547, 591, 610, 649, 658, 732, 757, 776, 807, 837, 851, 860, 865, 872, 884, 898, 906, 924, 970, 991, 1009, 1016, 1033, 1048, 1062, 1075, 1106, 1107, 1124, 1150, 1164, 1168, 1177, 1184, 1210, 1234, 1244, 1252, 1263, 1264, 1275, 1305, 1326, 1331, 1347, 1354, 1371, 1376, 1379, 1393, 1398, 1401, 1410, 1419, 1421, 1469, 1472, 1488, 1489, 1493, 1495, 1501, 1505, 1512, 1515, 1527, 1550, 3020, 3025, 3025, 3032, 3035, 3039, 3056, 3060, 3066, 3075, 3078, 3082, 3090, 3094, 3096, 3108, 3110, 3127, 3135, 3231
Zero-point energy: 870 kJ/mol
Entropy at 298.15 K (vibrations below 60 cm^-1 counted as 60): 546.9 J/(mol K)
Rotational constants (GHz): 0.666, 0.220, 0.190

39
CO[C@]12CCCC[C@H](Oc3ncsn3)[C@H]1CCCO2
C -0.5510 2.6973 -2.7215
O 0.2844 1.8361 -1.9685
C -0.3603 1.0519 -0.9798
C -1.0776 1.9115 0.0561
C -0.1824 2.5488 1.1161
C -0.0115 1.6476 2.3364
C 0.7919 0.3708 2.1106
C 0.3707 -0.4659 0.9079
O 1.0576 -1.7362 1.0053
C 0.5141 -2.6468 1.7999
N 1.1937 -3.8319 1.9115
C 0.5086 -4.5993 2.7115
S -0.9139 -3.8565 3.2892
N -0.6131 -2.4680 2.4519
C 0.7795 0.1782 -0.4243
C 1.2272 -0.8182 -1.4993
C 0.0461 -1.6038 -2.0485
C -0.9872 -0.6288 -2.5678
O -1.3963 0.2714 -1.5411
H -0.7527 3.6284 -2.1892
H -1.4960 2.2153 -2.9729
H -0.0088 2.9279 -3.6346
H -1.8282 1.2853 0.5400
H -1.6361 2.6713 -0.4885
H 0.7865 2.8163 0.6869
H -0.6401 3.4827 1.4450
H 0.4689 2.2064 3.1414
H -1.0075 1.3779 2.6979
H 0.7066 -0.2497 3.0032
H 1.8505 0.6108 1.9817
H -0.7000 -0.6731 0.9242
H 0.8094 -5.6004 2.9789
H 1.6163 0.8514 -0.2309
H 1.6805 -0.2458 -2.3097
H 1.9865 -1.4812 -1.0942
H 0.3642 -2.2655 -2.8556
H -0.3996 -2.2245 -1.2681
H -0.5807 -0.0653 -3.4134
H -1.9001 -1.1264 -2.8876

CO[C@]12CCCC[C@H](Oc3ncsn3)[C@@H]1CCCO2, C13H20N2O3S

Harmonic vibrations (cm^-1): 33, 50, 53, 95, 106, 136, 155, 169, 191, 201, 225, 237, 276, 291, 319, 329, 343, 372, 387, 442, 468, 488, 503, 539, 570, 594, 614, 650, 679, 726, 748, 758, 798, 819, 859, 860, 865, 870, 889, 905, 916, 946, 968, 978, 994, 1013, 1033, 1050, 1061, 1074, 1101, 1108, 1123, 1137, 1147, 1186, 1193, 1203, 1217, 1232, 1242, 1251, 1258, 1263, 1305, 1316, 1324, 1329, 1339, 1361, 1375, 1383, 1388, 1392, 1400, 1403, 1417, 1418, 1421, 1473, 1475, 1487, 1488, 1492, 1495, 1498, 1507, 1511, 1513, 1527, 1550, 3022, 3024, 3031, 3033, 3034, 3035, 3042, 3050, 3054, 3058, 3072, 3083, 3090, 3094, 3100, 3103, 3105, 3110, 3144, 3231
Zero-point energy: 870 kJ/mol
Entropy at 298.15 K (vibrations below 60 cm^-1 counted as 60): 549.7 J/(mol K)
Rotational constants (GHz): 0.653, 0.220, 0.196

39
CO[C@]12CCCC[C@H](Oc3ncsn3)[C@@H]1CCCO2
C 2.6585 0.8050 1.1582
O 1.5140 0.2244 0.5569
C 0.9204 0.9984 -0.4556
C 0.3981 2.3508 0.0337
C -0.2614 2.3919 1.4135
C -1.1753 1.2203 1.7675
C -2.0390 0.7235 0.6117
C -1.3546 -0.3200 -0.2609
O -0.9089 -1.4179 0.5681
C -1.8151 -2.3261 0.8962
N -1.3810 -3.3450 1.7051
C -2.3929 -4.1407 1.9068
S -3.8140 -3.6236 1.1176
N -3.0642 -2.2980 0.4858
C -0.1738 0.1356 -1.1132
C 0.4373 -1.0620 -1.8414
C 1.4975 -0.5986 -2.8273
C 2.5068 0.2531 -2.0902
O 1.8758 1.3550 -1.4457
H 2.4335 1.7673 1.6199
H 2.9788 0.1082 1.9271
H 3.4617 0.9473 0.4350
H -0.2982 2.7091 -0.7260
H 1.2369 3.0471 0.0147
H 0.5040 2.4737 2.1861
H -0.8355 3.3200 1.4614
H -0.5790 0.3851 2.1332
H -1.8219 1.5276 2.5905
H -2.9477 0.2621 0.9986
H -2.3599 1.5516 -0.0266
H -2.0934 -0.7251 -0.9552
H -2.3375 -5.0337 2.5097
H -0.6127 0.7967 -1.8681
H 0.8810 -1.7344 -1.1074
H -0.3560 -1.6126 -2.3517
H 2.0015 -1.4497 -3.2881
H 1.0425 -0.0070 -3.6250
H 3.0362 -0.3562 -1.3516
H 3.2373 0.6969 -2.7633

CO[C@]12CCCC[C@@H](Oc3ncsn3)[C@H]1CCCO2, C13H20N2O3S

Harmonic vibrations (cm^-1): 26, 37, 51, 92, 131, 148, 157, 162, 198, 212, 233, 252, 268, 281, 310, 319, 363, 381, 392, 433, 463, 485, 503, 551, 560, 608, 630, 643, 682, 712, 757, 776, 811, 828, 856, 860, 865, 868, 882, 900, 925, 940, 952, 975, 990, 1008, 1030, 1053, 1071, 1079, 1095, 1119, 1126, 1135, 1156, 1168, 1184, 1202, 1212, 1230, 1237, 1258, 1264, 1268, 1292, 1306, 1315, 1328, 1338, 1365, 1375, 1379, 1384, 1394, 1396, 1407, 1414, 1418, 1419, 1468, 1471, 1486, 1491, 1496, 1499, 1500, 1502, 1510, 1520, 1527, 1552, 3022, 3027, 3029, 3030, 3034, 3041, 3047, 3051, 3054, 3066, 3074, 3081, 3085, 3090, 3093, 3094, 3109, 3122, 3136, 3231
Zero-point energy: 870 kJ/mol
Entropy at 298.15 K (vibrations below 60 cm^-1 counted as 60): 546.6 J/(mol K)
Rotational constants (GHz): 0.700, 0.215, 0.190

39
CO[C@]12CCCC[C@@H](Oc3ncsn3)[C@H]1CCCO2
C 2.0718 -2.8657 0.8080
O 0.8172 -2.2103 0.8802
C 0.6394 -1.1332 -0.0335
C 1.7637 -0.1116 0.0746
C 1.9524 0.5033 1.4582
C 1.0845 1.7294 1.7046
C -0.4087 1.4443 1.7707
C -1.0340 0.8488 0.5135
O -0.6069 1.5612 -0.6703
C -1.1681 2.7394 -0.9020
N -0.6957 3.4280 -1.9887
C -1.3688 4.5414 -2.0660
S -2.5306 4.7035 -0.8276
N -2.1290 3.2482 -0.1640
C -0.8036 -0.6372 0.2718
C -1.7634 -1.1382 -0.8085
C -1.4812 -2.6019 -1.0969
C -0.0784 -2.7168 -1.6881
O 0.7444 -1.5991 -1.3611
H 2.8478 -2.3014 1.3292
H 2.3796 -3.0248 -0.2259
H 1.9430 -3.8261 1.2997
H 1.5867 0.6618 -0.6705
H 2.6708 -0.6305 -0.2334
H 2.9984 0.7955 1.5643
H 1.7584 -0.2492 2.2277
H 1.2779 2.4642 0.9186
H 1.3781 2.1979 2.6458
H -0.9376 2.3702 1.9978
H -0.6181 0.7502 2.5891
H -2.1156 0.9801 0.5931
H -1.2071 5.2831 -2.8327
H -1.0816 -1.1222 1.2107
H -1.6316 -0.5458 -1.7159
H -2.7897 -0.9985 -0.4659
H -2.2079 -3.0183 -1.7942
H -1.5478 -3.1696 -0.1683
H 0.4072 -3.6417 -1.3680
H -0.1164 -2.7088 -2.7759